**Computed effects of one substituent (gas phase, 298.15 K, ±2 kJ/mol)**

Bond dissociation enthalpy:

substituent: molecule, product, bond dissociation enthalpy (kJ/mol)
- methoxy: COC(CS(C)(=O)=O)OC(C)=O, COC(CS(C)(=O)=O)O[C]=O + [CH3], 396
- phenyl: CC(=O)OC(CS(C)(=O)=O)c1ccccc1, [CH3] + CS(=O)(=O)CC(O[C]=O)c1ccccc1, 398
- acetoxy: CC(=O)OC(CS(C)(=O)=O)OC(C)=O, [CH3] + CC(=O)OC(CS(C)(=O)=O)O[C]=O, 398
- H: CC(=O)OCCS(C)(=O)=O, [CH3] + CS(=O)(=O)CCO[C]=O, 400
- fluoromethyl: CC(=O)OC(CF)CS(C)(=O)=O, [CH3] + CS(=O)(=O)CC(CF)O[C]=O, 401
- ethynyl: C#CC(CS(C)(=O)=O)OC(C)=O, C#CC(CS(C)(=O)=O)O[C]=O + [CH3], 401
- cyanomethyl: CC(=O)OC(CC#N)CS(C)(=O)=O, [CH3] + CS(=O)(=O)CC(CC#N)O[C]=O, 405

Proton affinity:

substituent: molecule, product, proton affinity (kJ/mol)
- chloro: CC(C)(C)NC(=O)NCl, CC(C)(C)NC(=[OH+])NCl, 878
- 4-pyridyl: CC(C)(C)NC(=O)Nc1ccncc1, CC(C)(C)NC(=[OH+])Nc1ccncc1, 901
- H: CC(C)(C)NC(N)=O, CC(C)(C)NC(N)=[OH+], 905
- methylsulfinyl: CS(=O)NC(=O)NC(C)(C)C, CS(=O)NC(=[OH+])NC(C)(C)C, 911
- hydroxymethyl: CC(C)(C)NC(=O)NCO, CC(C)(C)NC(=[OH+])NCO, 915
- isopropyl: CC(C)NC(=O)NC(C)(C)C, CC(C)NC(=[OH+])NC(C)(C)C, 933

substituent: molecule, product, proton affinity (kJ/mol)
- cyano: CSCC(O)CC#N, CSCC([OH2+])CC#N, 787
- trifluoromethyl: CSCC(O)CC(F)(F)F, CSCC([OH2+])CC(F)(F)F, 808
- chloro: CSCC(O)CCl, CSCC([OH2+])CCl, 815
- fluoro: CSCC(O)CF, CSCC([OH2+])CF, 815
- nitro: CSCC(O)C[N+](=O)[O-], CSCC([OH2+])C[N+](=O)[O-], 817
- bromo: CSCC(O)CBr, CSCC([OH2+])CBr, 817
- H: CSCC(C)O, CSCC(C)[OH2+], 827
- ethynyl: C#CCC(O)CSC, C#CCC([OH2+])CSC, 830
- methyl: CCC(O)CSC, CCC([OH2+])CSC, 832
- ethyl: CCCC(O)CSC, CCCC([OH2+])CSC, 833
- isopropyl: CSCC(O)CC(C)C, CSCC([OH2+])CC(C)C, 836
- mercapto: CSCC(O)CS, CSCC([OH2+])CS, 837
- benzyl: CSCC(O)CCc1ccccc1, CSCC([OH2+])CCc1ccccc1, 838
- hydroxy: CSCC(O)CO, CSCC([OH2+])CO, 843
- tert-butyl: CSCC(O)CC(C)(C)C, CSCC([OH2+])CC(C)(C)C, 844
- vinyl: C=CCC(O)CSC, C=CCC([OH2+])CSC, 845
- cyclopropyl: CSCC(O)CC1CC1, CSCC([OH2+])CC1CC1, 847
- formyl: CSCC(O)CC=O, CSCC([OH2+])CC=O, 850
- methylsulfonyl: CSCC(O)CS(C)(=O)=O, CSCC([OH2+])CS(C)(=O)=O, 850
- methylthio: CSCC(O)CSC, CSCC([OH2+])CSC, 855
- phenyl: CSCC(O)Cc1ccccc1, CSCC([OH2+])Cc1ccccc1, 855
- methoxy: COCC(O)CSC, COCC([OH2+])CSC, 858
- hydroxymethyl: CSCC(O)CCO, CSCC([OH2+])CCO, 886